Enthalpies of isomers (calculated, isolated molecules, 298.15 K)

C5H8N2O2 (±1.7 kJ/mol):

| isomer | ΔH relative to the lowest isomer listed (kJ/mol) |
| --- | --- |
| CC(=O)[C@@](N)(O)CC#N | 0 |
| CC(=O)C[C@@](N)(O)C#N | 13 |
| N#CCCC(=O)[C@@H](N)O | 14 |
| N#CC[C@@](N)(O)[C@@H]1CO1 | 112 |
| N#C[C@@](N)(O)C[C@H]1CO1 | 136 |

C13H14O3 (±1.1 kJ/mol):

| isomer | ΔH relative to the lowest isomer listed (kJ/mol) |
| --- | --- |
| COc1ccc([C@@H]2[C@H]3[C@@H](OC(C)=O)[C@@H]23)cc1 | 0 |
| COc1ccc([C@@H]2[C@H]3[C@H](OC(C)=O)[C@@H]23)cc1 | 11 |

C9H11NO2 (±0.9 kJ/mol):

| isomer | ΔH relative to the lowest isomer listed (kJ/mol) |
| --- | --- |
| N/C=C\[C@@H](O)Oc1ccccc1 | 0 |
| N/C=C/[C@@H](O)Oc1ccccc1 | 5 |

C12H17NO (±3 kJ/mol):

| isomer | ΔH relative to the lowest isomer listed (kJ/mol) |
| --- | --- |
| CC(C)/C=C/[C@@H](O)c1ccc(N)cc1 | 0 |
| CC(C)(C)/C=C/[C@@H](O)c1ccncc1 | 18 |
| CN(C)[C@@H](O)/C=C/Cc1ccccc1 | 58 |

C12H23NO3S (±1.1 kJ/mol):

| isomer | ΔH relative to the lowest isomer listed (kJ/mol) |
| --- | --- |
| NS(=O)(=O)[C@@H]1C[C@@H]2CCCC[C@H]2C[C@H]1CCO | 0 |
| NS(=O)(=O)[C@@H]1C[C@@H]2CCCC[C@H]2C[C@@H]1CCO | 12 |
| NS(=O)(=O)[C@@H]1C[C@@H]2CCCC[C@@H]2C[C@H]1CCO | 31 |
| NS(=O)(=O)[C@@H]1C[C@@H]2CCCC[C@@H]2C[C@@H]1CCO | 49 |

C11H11F2NO6S (±1.3 kJ/mol):

| isomer | ΔH relative to the lowest isomer listed (kJ/mol) |
| --- | --- |
| CS(=O)(=O)c1cccc(C(F)(F)OC/C=N/O)c1C(=O)O | 0 |
| CS(=O)(=O)c1cccc(C(F)(F)OC/C=N\O)c1C(=O)O | 5 |